Calculated conformers of CC(C)[C@@H]1C[C@@H](O)CCC1=O (gas phase, atoms numbered as in the SMILES, hydrogens last, from a machine-learned potential, ±0.1 kcal/mol)

| conformer | shape | energy above the lowest (kcal/mol) |
| --- | --- | --- |
| 1 | C1-C2-C4-C5 -72°; C5-C6-O7-H23 -62° | 0.00 |
| 2 | C1-C2-C4-C5 64°; C5-C6-O7-H23 -62° | 0.77 |
| 3 | C1-C2-C4-C5 63°; C5-C6-O7-H23 -177° | 0.77 |
| 4 | C1-C2-C4-C5 -179°; C5-C6-O7-H23 -58° | 1.41 |
| 5 | C1-C2-C4-C5 -178°; C5-C6-O7-H23 60° | 1.44 |